Isomers of C18H27NO3S (calculated, isolated molecules, 298.15 K, ±1.4 kJ/mol)

isomer,ΔH relative to the lowest isomer listed (kJ/mol)
C#C[C@]1(C)CC[C@]2(O[C@@H](C)C(=O)[C@@]3(SC)C[C@H](N)C3)CCO[C@H]21,62.0
C#C[C@]1(C)CC[C@]2(O[C@H](C)C(=O)[C@@]3(SC)C[C@@H](N)C3)CCO[C@H]21,61.6
C#C[C@]1(C)CC[C@]2(O[C@@H](C)C(=O)[C@@]3(SC)C[C@@H](N)C3)CCO[C@@H]21,5.9
C#C[C@]1(C)CC[C@@]2(O[C@H](C)C(=O)[C@@]3(SC)C[C@H](N)C3)CCO[C@H]21,0.0